# Reaction thermochemistry (computed, gas phase, 298.15 K, ±0.8 kcal/mol)

| reaction | type | heat of reaction (kcal/mol) |
| --- | --- | --- |
| CC#CNC(=S)NCc1ccccc1 + nitric acid (O[N+](=O)[O-]) ⇌ CC#CNC(=S)NCc1ccc([N+](=O)[O-])cc1 + water (O) | nitration of the aromatic ring with nitric acid | -30.6 |
| CC#CNC(=S)NCc1ccccc1 + hydrogen ([H][H]) ⇌ CC=CNC(=S)NCc1ccccc1 | hydrogenation of the C#C bond to C=C | -44.0 |
| CC#CNC(=S)NCc1ccccc1 + nitric acid (O[N+](=O)[O-]) ⇌ CC#CNC(=S)NCc1ccccc1[N+](=O)[O-] + water (O) | nitration of the aromatic ring with nitric acid | -30.8 |
| CC#CNC(=S)NCc1ccccc1 + methane (C) ⇌ CC#CNC(=S)NC + toluene (Cc1ccccc1) | exchange of groups with methane | 3.9 |
| CC#CNC(=S)NCc1ccccc1 + chlorine (ClCl) ⇌ CC#CNC(=S)NCc1ccc(Cl)cc1 + hydrogen chloride (Cl) | chlorination of the aromatic ring | -29.4 |
| CC#CNC(=S)NCc1ccccc1 + chlorine (ClCl) ⇌ CC#CNC(=S)NCc1ccccc1Cl + hydrogen chloride (Cl) | chlorination of the aromatic ring | -30.8 |
| CC#CNC(=S)NCc1ccccc1 + chlorine (ClCl) ⇌ CC#CNC(=S)NC(Cl)c1ccccc1 + hydrogen chloride (Cl) | chlorination of a saturated carbon | -29.2 |
| CC#CNC(=S)NCc1ccccc1 + chlorine (ClCl) ⇌ S=C(NC#CCCl)NCc1ccccc1 + hydrogen chloride (Cl) | chlorination of a saturated carbon | -24.4 |
| CC#CNC(=S)NS + chlorine (ClCl) ⇌ S=C(NS)NC#CCCl + hydrogen chloride (Cl) | chlorination of a saturated carbon | -24.4 |
| CC#CNC(=S)NS + methane (C) ⇌ C#CNC(=S)NS + ethane (CC) | exchange of groups with methane | 7.2 |
| CC#CNC(=S)NS + hydrogen ([H][H]) ⇌ CC=CNC(=S)NS | hydrogenation of the C#C bond to C=C | -49.1 |
| CC#CNC(N)=S + methane (C) ⇌ C#CNC(N)=S + ethane (CC) | exchange of groups with methane | 7.0 |
| CC#CNC(N)=S + hydrogen ([H][H]) ⇌ CC=CNC(N)=S | hydrogenation of the C#C bond to C=C | -43.6 |
| CC#CNC(N)=S + chlorine (ClCl) ⇌ NC(=S)NC#CCCl + hydrogen chloride (Cl) | chlorination of a saturated carbon | -24.3 |
| CC(=O)CNC(=S)NC(C)(C)C + methylamine (CN) ⇌ CN=C(C)CNC(=S)NC(C)(C)C + water (O) | imine formation with methylamine | -1.1 |
| CC(=O)CNC(=S)NC(C)(C)C + water (O) ⇌ CC(O)(O)CNC(=S)NC(C)(C)C | hydration of the carbonyl group | -6.6 |
| CC(=O)CNC(=S)NC(C)(C)C + chlorine (ClCl) ⇌ CC(=O)CNC(=S)NC(C)(C)CCl + hydrogen chloride (Cl) | chlorination of a saturated carbon | -27.2 |
| CC(=O)CNC(=S)NC(C)(C)C + hydrogen cyanide (C#N) ⇌ CC(O)(C#N)CNC(=S)NC(C)(C)C | addition of hydrogen cyanide to the carbonyl group | -12.6 |
| CC(=O)CNC(=S)NC(C)(C)C + hydroxylamine (NO) ⇌ CC(CNC(=S)NC(C)(C)C)=NO + water (O) | oxime formation | -9.5 |
| CC(=O)CNC(=S)NC(C)(C)C + chlorine (ClCl) ⇌ CC(C)(C)NC(=S)NCC(=O)CCl + hydrogen chloride (Cl) | chlorination of a saturated carbon | -23.0 |
| CC(=O)CNC(=S)NC(C)(C)C + methane (C) ⇌ acetaldehyde (CC=O) + CCNC(=S)NC(C)(C)C | exchange of groups with methane | 11.7 |
| CC(=O)CNC(=S)NC(C)(C)C + hydrogen ([H][H]) ⇌ CC(O)CNC(=S)NC(C)(C)C | hydrogenation of the C=O bond | -13.2 |